# Computed conformers (isolated molecules, atoms numbered as in the SMILES, hydrogens last, machine-learned potential, ±0.1 kcal/mol)

## CC(=O)N(C(=O)Oc1ccnnc1)C1CCCC1

| conformer | shape | energy above the lowest (kcal/mol) |
| --- | --- | --- |
| 1 | C1-C2-N4-C5 12°; C2-N4-C5-O6 10°; N4-C5-O7-C8 -171°; C5-O7-C8-C9 39°; C2-N4-C14-C15 -117° | 0.00 |
| 2 | C1-C2-N4-C5 -5°; C2-N4-C5-O6 1°; N4-C5-O7-C8 178°; C5-O7-C8-C9 -42°; C2-N4-C14-C15 110° | 0.03 |
| 3 | C1-C2-N4-C5 5°; C2-N4-C5-O6 0°; N4-C5-O7-C8 -176°; C5-O7-C8-C9 -134°; C2-N4-C14-C15 123° | 0.43 |
| 4 | C1-C2-N4-C5 3°; C2-N4-C5-O6 -13°; N4-C5-O7-C8 175°; C5-O7-C8-C9 -46°; C2-N4-C14-C15 55° | 0.54 |
| 5 | C1-C2-N4-C5 -12°; C2-N4-C5-O6 -6°; N4-C5-O7-C8 176°; C5-O7-C8-C9 -47°; C2-N4-C14-C15 -54° | 0.63 |

## CC(=O)N(C(=O)c1ccccc1)c1nc[nH]c1F

| conformer | shape | energy above the lowest (kcal/mol) |
| --- | --- | --- |
| 1 | C1-C2-N4-C5 24°; C2-N4-C5-O6 15°; N4-C5-C7-C8 39°; C2-N4-C13-N14 77° | 0.00 |
| 2 | C1-C2-N4-C5 16°; C2-N4-C5-O6 21°; N4-C5-C7-C8 -147°; C2-N4-C13-N14 -117° | 0.24 |
| 3 | C1-C2-N4-C5 -9°; C2-N4-C5-O6 141°; N4-C5-C7-C8 150°; C2-N4-C13-N14 113° | 3.54 |

## CC(=O)N(C(=O)c1cnc(F)c2cnc(F)nc12)C1CCCC1

| conformer | shape | energy above the lowest (kcal/mol) |
| --- | --- | --- |
| 1 | C1-C2-N4-C5 166°; C2-N4-C5-O6 158°; N4-C5-C7-C8 141°; C2-N4-C19-C20 -98° | 0.00 |
| 2 | C1-C2-N4-C5 -14°; C2-N4-C5-O6 -20°; N4-C5-C7-C8 130°; C2-N4-C19-C20 69° | 0.87 |
| 3 | C1-C2-N4-C5 156°; C2-N4-C5-O6 160°; N4-C5-C7-C8 143°; C2-N4-C19-C20 73° | 1.92 |
| 4 | C1-C2-N4-C5 -156°; C2-N4-C5-O6 -160°; N4-C5-C7-C8 -143°; C2-N4-C19-C20 47° | 1.95 |

## CC(=O)N(C(=O)c1cncc2nnncc12)C1CCCC1

| conformer | shape | energy above the lowest (kcal/mol) |
| --- | --- | --- |
| 1 | C1-C2-N4-C5 17°; C2-N4-C5-O6 22°; N4-C5-C7-C8 46°; C2-N4-C17-C18 64° | 0.00 |
| 2 | C1-C2-N4-C5 175°; C2-N4-C5-O6 143°; N4-C5-C7-C8 -43°; C2-N4-C17-C18 152° | 0.49 |
| 3 | C1-C2-N4-C5 18°; C2-N4-C5-O6 18°; N4-C5-C7-C8 -133°; C2-N4-C17-C18 -68° | 0.62 |
| 4 | C1-C2-N4-C5 18°; C2-N4-C5-O6 -151°; N4-C5-C7-C8 39°; C2-N4-C17-C18 57° | 1.11 |
| 5 | C1-C2-N4-C5 176°; C2-N4-C5-O6 150°; N4-C5-C7-C8 140°; C2-N4-C17-C18 137° | 1.28 |

## CC(=O)N(C(=O)c1cnncn1)C(=O)c1nnon1

| conformer | shape | energy above the lowest (kcal/mol) |
| --- | --- | --- |
| 1 | C1-C2-N4-C5 -22°; C2-N4-C5-O6 -17°; N4-C5-C7-C8 160°; C2-N4-C13-O14 128°; N4-C13-C15-N16 -18° | 0.00 |
| 2 | C1-C2-N4-C5 -26°; C2-N4-C5-O6 -13°; N4-C5-C7-C8 160°; C2-N4-C13-O14 126°; N4-C13-C15-N16 163° | 0.36 |
| 3 | C1-C2-N4-C5 163°; C2-N4-C5-O6 136°; N4-C5-C7-C8 160°; C2-N4-C13-O14 -13°; N4-C13-C15-N16 -30° | 0.66 |
| 4 | C1-C2-N4-C5 173°; C2-N4-C5-O6 139°; N4-C5-C7-C8 -41°; C2-N4-C13-O14 -21°; N4-C13-C15-N16 155° | 4.26 |

## CC(=O)N(C(=O)c1cnno1)c1snc([C@@H](O)OC(F)(F)F)c1F

| conformer | shape | energy above the lowest (kcal/mol) |
| --- | --- | --- |
| 1 | C1-C2-N4-C5 -9°; C2-N4-C5-O6 40°; N4-C5-C7-C8 -163°; C2-N4-C12-S13 28°; N14-C15-C16-O17 -10°; hydrogen bond O17-H···N14 2.16 Å | 0.00 |
| 2 | C1-C2-N4-C5 -9°; C2-N4-C5-O6 43°; N4-C5-C7-C8 -163°; C2-N4-C12-S13 27°; N14-C15-C16-O17 -14°; hydrogen bond O17-H···N14 2.17 Å | 1.57 |
| 3 | C1-C2-N4-C5 -9°; C2-N4-C5-O6 41°; N4-C5-C7-C8 -166°; C2-N4-C12-S13 25°; N14-C15-C16-O17 -2°; hydrogen bond O17-H···N14 2.10 Å | 1.88 |
| 4 | C1-C2-N4-C5 172°; C2-N4-C5-O6 149°; N4-C5-C7-C8 150°; C2-N4-C12-S13 122°; N14-C15-C16-O17 -16°; hydrogen bond O17-H···N14 2.21 Å | 3.40 |